Calculated geometry and vibrations of CC(C)C/N=C\c1ccc(C(F)(F)F)cc1, C12H14F3N (gas phase, Å, at the energy minimum)

30
CC(C)C/N=C\c1ccc(C(F)(F)F)cc1 C12H14F3N
C -2.2187 2.6962 -0.3264
C -1.8594 2.0382 -1.6507
C -0.9462 2.9332 -2.4770
C -1.1848 0.6920 -1.4170
N -2.0975 -0.2196 -0.7476
C -1.6829 -1.0705 0.1028
C -0.3025 -1.3621 0.5639
C -0.1145 -1.6528 1.9173
C 1.1483 -1.9357 2.4158
C 2.2362 -1.9586 1.5497
C 3.5927 -2.3236 2.0755
F 4.5749 -1.7970 1.3378
F 3.7775 -3.6520 2.0791
F 3.7679 -1.9053 3.3335
C 2.0621 -1.7063 0.1941
C 0.7978 -1.4038 -0.2946
H -1.3171 2.8768 0.2638
H -2.7092 3.6556 -0.4893
H -2.8868 2.0639 0.2561
H -2.7792 1.8486 -2.2090
H -0.0155 3.1308 -1.9413
H -0.6929 2.4716 -3.4321
H -1.4206 3.8924 -2.6810
H -0.2546 0.8488 -0.8579
H -0.9214 0.2545 -2.3845
H -2.4522 -1.6677 0.5916
H -0.9663 -1.6465 2.5846
H 1.2893 -2.1388 3.4672
H 2.9096 -1.7415 -0.4743
H 0.6663 -1.2207 -1.3503

Frequencies (harmonic, cm-1): 8, 22, 48, 52, 96, 131, 141, 200, 217, 229, 259, 270, 314, 343, 375, 396, 413, 415, 448, 483, 534, 565, 585, 606, 642, 698, 743, 782, 830, 853, 857, 862, 921, 932, 944, 962, 984, 991, 996, 1019, 1037, 1091, 1129, 1156, 1180, 1180, 1205, 1208, 1210, 1223, 1281, 1321, 1326, 1343, 1358, 1374, 1400, 1406, 1410, 1421, 1448, 1477, 1496, 1500, 1511, 1519, 1555, 1622, 1666, 1693, 2988, 3024, 3027, 3040, 3053, 3089, 3096, 3102, 3113, 3121, 3183, 3204, 3212, 3219
Zero-point energy: 150.6 kcal/mol
Entropy at 298.15 K (vibrations below 60 cm^-1 counted as 60): 524.0 J/(mol K)
Rotational constants (GHz): 1.153, 0.203, 0.192